Deprotonation enthalpies, calculated (gas phase, 298.15 K, ±2 kJ/mol):

Oc1ccsn1:

ion formed: atom; deprotonation enthalpy (kJ/mol)
[O-]c1ccsn1: O; 1444.7

Cc1nccc(CN)n1:

Cc1nccc(C[NH-])n1: N; 1608.1

NCc1cocc1CN:

[NH-]Cc1cocc1CN: N; 1609.7